Reaction enthalpies from bond strengths (computed, isolated molecules, 298.15 K, bond dissociation enthalpies in kJ/mol, machine-learned potential, ±2 kJ/mol)

COC(=O)CCC(C)NC(C)=O + OO -> CC(=O)NC(C)CO + COC(=O)CO
Broken: C-C in COC(=O)CCC(C)NC(C)=O 371.3, O-O in OO 209.5
Formed: C-O in CC(=O)NC(C)CO 403.5, C-O in COC(=O)CO 380.3
ΔH = 580.8 - 783.8 = -203.0 kJ/mol